Reaction enthalpies from bond strengths, calculated (isolated molecules, 298.15 K, bond dissociation enthalpies in kcal/mol, ±0.6 kcal/mol)

CC(=O)Nc1ccc(C(C)C)nc1 + Cl → CC(C)Cl + CC(=O)Nc1cccnc1: ΔH 8.1 kcal/mol
  broken: C-C in CC(=O)Nc1ccc(C(C)C)nc1 98.9, Cl-H in Cl 103.0
  formed: C-Cl in CC(C)Cl 85.3, C-H in CC(=O)Nc1cccnc1 108.5